Enthalpies of homolysis, calculated (isolated molecules, 298.15 K, ±0.5 kcal/mol):

O=CCNS(=O)(=O)C[N+](=O)[O-]

bond: radicals formed | enthalpy of homolysis (kcal/mol)
C-C: [CH]=O + [CH2]NS(=O)(=O)C[N+](=O)[O-] | 78.6
C-N: [CH2]C=O + [NH]S(=O)(=O)C[N+](=O)[O-] | 85.9
N-S: [NH]CC=O + O=[N+]([O-])C[S](=O)=O | 78.2
C-S: O=CCN[S](=O)=O + [CH2][N+](=O)[O-] | 67.5
C-H: O=[C]CNS(=O)(=O)C[N+](=O)[O-] + [H] | 90.7
C-H: O=C[CH]NS(=O)(=O)C[N+](=O)[O-] + [H] | 83.7
N-H: O=CC[N]S(=O)(=O)C[N+](=O)[O-] + [H] | 107.4
C-H: O=CCNS(=O)(=O)[CH][N+](=O)[O-] + [H] | 100.1
C-N: [CH2]S(=O)(=O)NCC=O + O=[N+][O-] | 55.9

Nc1nnc(CCO)[nH]1

C-N: [NH2] + OCCc1nn[c][nH]1 | 111.6
C-C: Nc1nn[c][nH]1 + [CH2]CO | 114.4
C-C: [CH2]c1nnc(N)[nH]1 + [CH2]O | 78.5
C-O: [CH2]Cc1nnc(N)[nH]1 + [OH] | 97.5
N-H: [NH]c1nnc(CCO)[nH]1 + [H] | 87.6
C-H: Nc1nnc([CH]CO)[nH]1 + [H] | 89.7
C-H: Nc1nnc(C[CH]O)[nH]1 + [H] | 94.8
O-H: Nc1nnc(CC[O])[nH]1 + [H] | 106.3
N-H: NC1=NN=C(CCO)[N]1 + [H] | 84.5

CCC1COC([N+](=O)[O-])C1

C-C: [CH3] + [CH2]C1COC([N+](=O)[O-])C1 | 89.8
C-C: [CH2]C + O=[N+]([O-])C1C[CH]CO1 | 87.8
C-H: [CH2]CC1COC([N+](=O)[O-])C1 + [H] | 101.9
C-H: C[CH]C1COC([N+](=O)[O-])C1 + [H] | 99.0
C-H: CC[C]1COC([N+](=O)[O-])C1 + [H] | 97.3
C-H: CCC1[CH]OC([N+](=O)[O-])C1 + [H] | 96.5
C-H: CCC1CO[C]([N+](=O)[O-])C1 + [H] | 91.6
C-H: CCC1[CH]C([N+](=O)[O-])OC1 + [H] | 99.0
C-N: CCC1C[CH]OC1 + O=[N+][O-] | 60.4